## Computed conformers of C[Si](C)(C)[C@H](Cl)CCCC(=O)O (isolated molecules, atoms numbered as in the SMILES, hydrogens last, ±0.1 kcal/mol)

conformer: shape | ΔE (kcal/mol)
1: C1-Si2-C5-Cl6 -70°; Si2-C5-C7-C8 60°; C5-C7-C8-C9 -178°; C7-C8-C9-C10 71°; C8-C9-C10-O11 12° | 0.00
2: C1-Si2-C5-Cl6 63°; Si2-C5-C7-C8 -175°; C5-C7-C8-C9 -180°; C7-C8-C9-C10 -177°; C8-C9-C10-O11 6° | 0.61
3: C1-Si2-C5-Cl6 62°; Si2-C5-C7-C8 -176°; C5-C7-C8-C9 175°; C7-C8-C9-C10 69°; C8-C9-C10-O11 10° | 0.64
4: C1-Si2-C5-Cl6 -174°; Si2-C5-C7-C8 -79°; C5-C7-C8-C9 168°; C7-C8-C9-C10 -71°; C8-C9-C10-O11 -14° | 0.67
5: C1-Si2-C5-Cl6 -58°; Si2-C5-C7-C8 179°; C5-C7-C8-C9 57°; C7-C8-C9-C10 172°; C8-C9-C10-O11 -99° | 1.29